Conformers, computed (isolated molecules, atoms numbered as in the SMILES, hydrogens last, ±0.1 kcal/mol)

CC(C)(CC#N)c1nc(CO)co1

conformer	shape	relative energy (kcal/mol)
1	C1-C2-C4-C5 -61°; C1-C2-C7-N8 -123°; N8-C9-C10-O11 57°; C9-C10-O11-H24 -52°	0.00
2	C1-C2-C4-C5 62°; C1-C2-C7-N8 -1°; N8-C9-C10-O11 57°; C9-C10-O11-H24 -52°	0.68
3	C1-C2-C4-C5 62°; C1-C2-C7-N8 3°; N8-C9-C10-O11 -56°; C9-C10-O11-H24 51°	0.71
4	C1-C2-C4-C5 176°; C1-C2-C7-N8 98°; N8-C9-C10-O11 -57°; C9-C10-O11-H24 53°	0.72
5	C1-C2-C4-C5 61°; C1-C2-C7-N8 120°; N8-C9-C10-O11 -180°; C9-C10-O11-H24 -179°	0.74

CC(C)(CC(=O)[C@@H]1CC[C@@H]2CC[C@@H]3NCC[C@H]3[C@H]2O1)C1CCCC1

conformer	shape	relative energy (kcal/mol)
1	C1-C2-C4-C5 -64°; C2-C4-C5-O6 9°; C4-C5-C7-C8 166°; C1-C2-C20-C21 179°	0.00
2	C1-C2-C4-C5 -65°; C2-C4-C5-O6 12°; C4-C5-C7-C8 167°; C1-C2-C20-C21 178°	0.34
3	C1-C2-C4-C5 53°; C2-C4-C5-O6 24°; C4-C5-C7-C8 167°; C1-C2-C20-C21 -66°	0.34
4	C1-C2-C4-C5 39°; C2-C4-C5-O6 -97°; C4-C5-C7-C8 159°; C1-C2-C20-C21 58°	0.60

CC(C)(CC(=O)[C@@H]1CC[C@@H]2CC[C@H]3NCC[C@H]3[C@@H]2O1)C1CCCC1

conformer	shape	relative energy (kcal/mol)
1	C1-C2-C4-C5 -68°; C2-C4-C5-O6 76°; C4-C5-C7-C8 150°; C1-C2-C20-C21 65°	0.00
2	C1-C2-C4-C5 60°; C2-C4-C5-O6 1°; C4-C5-C7-C8 144°; C1-C2-C20-C21 174°	0.08
3	C1-C2-C4-C5 -59°; C2-C4-C5-O6 -2°; C4-C5-C7-C8 150°; C1-C2-C20-C21 -178°	0.18
4	C1-C2-C4-C5 55°; C2-C4-C5-O6 10°; C4-C5-C7-C8 95°; C1-C2-C20-C21 56°	0.34
5	C1-C2-C4-C5 65°; C2-C4-C5-O6 -5°; C4-C5-C7-C8 141°; C1-C2-C20-C21 67°	0.38

CC(C)(CC(=O)[C@@H]1CC[C@@H]2CC[C@H]3NCC[C@H]3[C@H]2O1)C1CCCC1

conformer	shape	relative energy (kcal/mol)
1	C1-C2-C4-C5 -178°; C2-C4-C5-O6 34°; C4-C5-C7-C8 167°; C1-C2-C20-C21 48°; C5 on C7 axial; C11 on C10 equatorial; C17 on C18 equatorial; C9 on C10 equatorial; N14 on C13 equatorial; C16 on C17 axial; O19 on C18 equatorial	0.00
2	C1-C2-C4-C5 -69°; C2-C4-C5-O6 23°; C4-C5-C7-C8 165°; C1-C2-C20-C21 -67°	1.92
3	C1-C2-C4-C5 173°; C2-C4-C5-O6 23°; C4-C5-C7-C8 -55°; C1-C2-C20-C21 -72°	2.76
4	C1-C2-C4-C5 178°; C2-C4-C5-O6 8°; C4-C5-C7-C8 105°; C1-C2-C20-C21 -69°	4.15
5	C1-C2-C4-C5 63°; C2-C4-C5-O6 82°; C4-C5-C7-C8 130°; C1-C2-C20-C21 56°	4.22

CC(C)(CC(=O)C1CCCC1)c1ccc(O)cc1O[C@@H]1CCSN1

conformer	shape	relative energy (kcal/mol)
1	C1-C2-C4-C5 -70°; C2-C4-C5-O6 81°; C4-C5-C7-C8 -98°; C1-C2-C12-C13 5°; C14-C15-O16-H44 0°	0.00
2	C1-C2-C4-C5 99°; C2-C4-C5-O6 127°; C4-C5-C7-C8 145°; C1-C2-C12-C13 1°; C14-C15-O16-H44 179°	0.10
3	C1-C2-C4-C5 -62°; C2-C4-C5-O6 14°; C4-C5-C7-C8 -166°; C1-C2-C12-C13 119°; C14-C15-O16-H44 180°	2.52
4	C1-C2-C4-C5 64°; C2-C4-C5-O6 96°; C4-C5-C7-C8 -172°; C1-C2-C12-C13 130°; C14-C15-O16-H44 2°; hydrogen bond N24-H···O6 2.25 Å	3.48
5	C1-C2-C4-C5 -53°; C2-C4-C5-O6 -25°; C4-C5-C7-C8 64°; C1-C2-C12-C13 2°; C14-C15-O16-H44 1°	3.92

CC(C)(CC(=O)[C@@H]1CCc2cnncc21)c1ccccc1C#N

conformer	shape	relative energy (kcal/mol)
1	C1-C2-C4-C5 -173°; C2-C4-C5-O6 -25°; C4-C5-C7-C8 33°; C1-C2-C16-C17 -119°	0.00
2	C1-C2-C4-C5 -67°; C2-C4-C5-O6 19°; C4-C5-C7-C8 -157°; C1-C2-C16-C17 5°	0.12
3	C1-C2-C4-C5 166°; C2-C4-C5-O6 27°; C4-C5-C7-C8 -56°; C1-C2-C16-C17 114°	1.66
4	C1-C2-C4-C5 -41°; C2-C4-C5-O6 -77°; C4-C5-C7-C8 -159°; C1-C2-C16-C17 118°	2.45
5	C1-C2-C4-C5 70°; C2-C4-C5-O6 -25°; C4-C5-C7-C8 -78°; C1-C2-C16-C17 1°	2.72